Geometry, calculated (gas phase, Å, at the energy minimum)

CC(C)(C)Cc1cccc(O[N+](=O)[O-])c1, C11H15NO3

Rotational constants (GHz): 1.044, 0.347, 0.294

30
CC(C)(C)Cc1cccc(O[N+](=O)[O-])c1 C11H15NO3
H 1.242 1.479 0.983
C -0.600 1.746 -1.032
C 1.679 -2.151 1.281
C -0.246 -0.839 0.590
N 1.452 -2.468 -3.155
H -1.502 0.223 1.939
H -1.792 3.612 0.565
C 0.711 -1.188 1.545
C -2.028 2.580 0.827
H -0.367 2.774 -1.310
H -0.948 -1.268 -1.407
H -1.477 1.435 -1.604
H -2.198 -0.027 0.346
O 1.983 -1.429 -2.880
H 0.627 3.132 0.979
H 0.242 1.120 -1.330
C 0.755 -2.445 -0.891
C 0.380 2.099 1.231
H 0.219 2.047 2.309
H 2.450 -3.543 -0.187
H -2.240 2.544 1.897
O 0.723 -3.138 -2.103
O 1.413 -3.076 -4.181
C -0.218 -1.493 -0.641
H -2.934 2.294 0.291
C 1.713 -2.789 0.047
C -0.865 1.657 0.468
H 2.405 -2.408 2.039
H 0.692 -0.703 2.512
C -1.272 0.223 0.871

COCCC(=O)SCc1ccc(N)cc1, C11H15NO2S

Rotational constants (GHz): 1.571, 0.181, 0.172

30
COCCC(=O)SCc1ccc(N)cc1 C11H15NO2S
C -1.481 -3.700 0.209
H -2.534 -5.950 -0.496
C 0.606 3.353 -0.544
H 1.504 4.418 3.163
H 1.788 -0.761 -0.925
N -2.325 -5.394 -1.308
O 0.144 3.832 1.716
S -0.090 0.698 -0.719
H -0.465 3.363 -0.745
H 0.707 5.297 0.377
H -2.071 -4.126 1.010
H 0.625 -2.177 -2.633
H -0.702 -2.126 1.428
C 0.931 4.254 0.626
C 0.034 -2.600 -1.831
H -0.177 4.161 3.682
C 0.065 -2.005 -0.571
C -0.737 -3.727 -2.074
H -2.023 -5.968 -2.077
H 0.253 5.618 2.760
C 0.453 4.550 2.887
H -0.745 -4.174 -3.060
C -1.504 -4.293 -1.054
H 1.995 4.174 0.870
C 1.083 1.939 -0.279
O 2.176 1.687 0.171
C -0.708 -2.571 0.441
C 0.888 -0.780 -0.315
H 1.126 3.706 -1.437
H 1.183 -0.698 0.728

C=CO[C@@H](/C=C/[Si](C)(C)C)C(C)(C)C, C12H24OSi

Rotational constants (GHz): 0.818, 0.344, 0.284

38
C=CO[C@@H](/C=C/[Si](C)(C)C)C(C)(C)C C12H24OSi
C 0.599 2.601 0.683
H -0.812 -3.707 2.308
C -2.442 -0.909 2.855
H -2.791 -2.989 -0.546
H 1.128 3.402 1.201
C 0.779 0.819 -1.057
H -2.922 -1.660 3.483
C 0.199 -0.269 -0.200
H 1.959 -0.752 -3.707
H 1.326 3.350 -1.855
H -3.183 -0.141 2.630
C -3.156 -2.530 0.373
H -0.235 3.048 0.138
C -0.117 -0.621 -3.352
O 1.693 0.254 -1.999
C 1.559 1.889 -0.267
C 1.166 -0.402 -3.061
H -1.645 -0.443 3.437
Si -1.770 -1.674 1.287
H 2.320 0.576 1.291
H 0.193 1.921 1.429
H 0.909 -1.034 0.100
H 3.272 2.035 1.032
H -0.935 -0.314 -2.721
H 2.841 2.446 -1.930
H -3.941 -1.822 0.103
C 2.124 2.907 -1.256
C 2.698 1.256 0.528
H -0.024 1.326 -1.604
H -3.609 -3.311 0.985
H -0.344 -1.150 -4.263
H 0.007 -3.334 0.793
C -0.418 -2.894 1.696
H 3.372 0.705 -0.127
C -1.076 -0.330 0.201
H -1.740 0.462 -0.150
H 2.624 3.711 -0.714
H 0.392 -2.422 2.255

C=CO[C@@H](/C=C\[Si](C)(C)C)C(C)(C)C, C12H24OSi

Rotational constants (GHz): 0.795, 0.424, 0.339

38
C=CO[C@@H](/C=C\[Si](C)(C)C)C(C)(C)C C12H24OSi
C 0.069 2.226 -1.120
H -1.257 4.433 0.835
H -1.174 -1.478 1.643
H 1.410 -1.466 -2.408
H -2.471 3.163 0.673
H -0.273 -0.353 -1.051
H 0.845 -2.800 1.652
C 1.052 -1.877 -0.308
H -1.708 3.458 2.234
H -3.875 -0.304 -1.803
H 1.288 2.727 2.658
H 2.166 -0.016 -0.471
C -2.906 -0.464 -1.359
C -0.325 -1.179 -0.336
C 1.398 -2.320 -1.729
H 1.703 3.711 1.255
H 0.912 1.616 -1.443
O -1.252 -2.152 -0.829
H 1.916 -0.557 1.193
C -2.435 -1.711 -1.314
H 0.280 3.256 -1.416
H -0.814 1.903 -1.671
H 0.678 -3.045 -2.102
H 1.992 -3.600 0.580
H -1.095 0.684 2.491
H 2.217 2.025 1.334
H 0.256 -3.798 0.315
C 2.113 -0.893 0.176
H 2.389 -2.776 -1.743
H -3.007 -2.544 -1.700
C -1.530 3.427 1.158
Si -0.186 2.199 0.734
H 3.091 -1.377 0.159
C -0.782 -0.689 1.006
H -2.381 0.384 -0.953
C -0.735 0.568 1.468
C 1.027 -3.092 0.618
C 1.404 2.711 1.573